**Electron affinities of radicals (computed, isolated molecules, 298.15 K, machine-learned potential, ±0.016 eV)**

{"radical": "C=C[NH]", "anion": "C=C[NH-]", "electron_affinity_ev": 1.184}